## Tautomeric equilibria, calculated (isolated molecules, 298.15 K, machine-learned potential, ±0.018 eV)

| tautomer A | tautomer B | ΔH (A to B) (eV) | ΔG (A to B) (eV) | B at equilibrium (%) |
| --- | --- | --- | --- | --- |
| CC(C)(C#N)CC(N)=O | CC(C)(C#N)CC(=N)O | 0.553 | 0.560 | <1 |
| CC(C)(C#N)CC(N)=O | CC(C)(C#N)C=C(N)O | 0.987 | 0.991 | <1 |
| CC(=O)CC(=O)OCF | CC(O)=CC(=O)OCF | -0.137 | -0.076 | 95 |
| CC(=O)CC(=O)OCF | C=C(O)CC(=O)OCF | 0.431 | 0.487 | <1 |
| CC(=O)CC(=O)OCF | C=C(O)C=C(O)OCF | 1.212 | 1.265 | <1 |
| COC(=O)C(C)CS | COC(O)=C(C)CS | 1.130 | 1.111 | <1 |
| CS(=O)(=O)CC(=O)CF | CS(=O)(=O)CC(O)=CF | 0.325 | 0.353 | <1 |
| CS(=O)(=O)CC(=O)CF | CS(=O)(=O)C=C(O)CF | 0.100 | 0.129 | <1 |
| Cc1nnc(N)nc1N | Cc1n[nH]c(=N)nc1N | 0.403 | 0.390 | <1 |
| Cc1nnc(N)nc1N | Cc1nnc(=N)[nH]c1N | 1.155 | 1.131 | <1 |
| Cc1nnc(N)nc1N | Cc1n[nH]c(N)nc1=N | 0.387 | 0.375 | <1 |
| Cc1nnc(N)nc1N | Cc1n[nH]c(=N)[nH]c1=N | 0.575 | 0.560 | <1 |
| O=C=CCc1cccs1 | OC#CCc1cccs1 | 1.332 | 1.287 | <1 |